Bond strengths (computed, isolated molecules, 298.15 K, some bonds left out, machine-learned potential, ±2 kJ/mol)

**NC(=O)CPO**

bond	radicals formed	bond dissociation enthalpy (kJ/mol)
C-P	[CH2]C(N)=O + O[PH]	302.7
P-H	NC(=O)C[P]O + [H]	321.0
O-H	NC(=O)CP[O] + [H]	346.8
C-C	N[C]=O + [CH2]PO	366.2
C-H	NC(=O)[CH]PO + [H]	387.8
O-P	NC(=O)C[PH] + [OH]	415.2
C-N	[NH2] + O=[C]CPO	419.0
N-H	[NH]C(=O)CPO + [H]	474.3

**NC(=O)COC(=O)CCO**

bond	radicals formed	bond dissociation enthalpy (kJ/mol)
C-C	[CH2]C(=O)OCC(N)=O + [CH2]O	358.3
C-C	N[C]=O + [CH2]OC(=O)CCO	360.6
C-O	[CH2]C(N)=O + [O]C(=O)CCO	363.0
C-H	NC(=O)[CH]OC(=O)CCO + [H]	391.7
C-H	NC(=O)COC(=O)C[CH]O + [H]	399.9
C-O	[CH2]CC(=O)OCC(N)=O + [OH]	404.2
C-H	NC(=O)COC(=O)[CH]CO + [H]	405.1
C-C	NC(=O)CO[C]=O + [CH2]CO	405.4
C-O	NC(=O)C[O] + O=[C]CCO	415.7
C-N	[NH2] + O=[C]COC(=O)CCO	419.7
O-H	NC(=O)COC(=O)CC[O] + [H]	446.7
N-H	[NH]C(=O)COC(=O)CCO + [H]	474.7

**CC(C)(C)CC(=O)C=Cc1cccs1**

bond	radicals formed	bond dissociation enthalpy (kJ/mol)
C-C	C[C](C)C + [CH2]C(=O)C=Cc1cccs1	334.7
C-C	[CH2]C(C)(C)C + O=[C]C=Cc1cccs1	347.8
C-C	[CH3] + C[C](C)CC(=O)C=Cc1cccs1	359.5
C-H	CC(C)(C)[CH]C(=O)C=Cc1cccs1 + [H]	383.0
C-C	CC(C)(C)C[C]=O + [CH]=Cc1cccs1	405.0
C-H	[CH2]C(C)(C)CC(=O)C=Cc1cccs1 + [H]	427.9
C-H	CC(C)(C)CC(=O)C=[C]c1cccs1 + [H]	439.6
C-H	CC(C)(C)CC(=O)[C]=Cc1cccs1 + [H]	464.9
C-H	CC(C)(C)CC(=O)C=Cc1c[c]cs1 + [H]	484.2
C-H	CC(C)(C)CC(=O)C=Cc1[c]ccs1 + [H]	485.1
C-H	CC(C)(C)CC(=O)C=Cc1cc[c]s1 + [H]	491.6
C-C	[CH]=CC(=O)CC(C)(C)C + [c]1cccs1	517.0

**CC(=O)NC(CC1CCC1)C(=O)O**

bond	radicals formed	bond dissociation enthalpy (kJ/mol)
C-C	CC(=O)N[CH]C(=O)O + [CH2]C1CCC1	308.6
C-H	CC(=O)N[C](CC1CCC1)C(=O)O + [H]	350.5
C-C	CC(=O)N[CH]CC1CCC1 + O=[C]O	363.9
C-C	[CH3] + O=[C]NC(CC1CCC1)C(=O)O	372.5
C-N	CC([NH])=O + O=C(O)[CH]CC1CCC1	378.0
C-C	[CH2]C(NC(C)=O)C(=O)O + [CH]1CCC1	388.3
C-N	C[C]=O + [NH]C(CC1CCC1)C(=O)O	409.2
C-H	CC(=O)NC(C[C]1CCC1)C(=O)O + [H]	410.6
C-H	[CH2]C(=O)NC(CC1CCC1)C(=O)O + [H]	411.8
C-H	CC(=O)NC(CC1C[CH]C1)C(=O)O + [H]	418.7
C-H	CC(=O)NC([CH]C1CCC1)C(=O)O + [H]	419.7
C-H	CC(=O)NC(CC1[CH]CC1)C(=O)O + [H]	420.3
N-H	CC(=O)[N]C(CC1CCC1)C(=O)O + [H]	460.2
C-O	CC(=O)NC([C]=O)CC1CCC1 + [OH]	460.4
O-H	CC(=O)NC(CC1CCC1)C([O])=O + [H]	462.9

**O=C(O)c1nnon1**

bond	radicals formed	bond dissociation enthalpy (kJ/mol)
C-C	O=[C]O + [c]1nnon1	452.7
C-O	O=[C]c1nnon1 + [OH]	457.5
O-H	[O]C(=O)c1nnon1 + [H]	469.3

**CC#CN**

bond	radicals formed	bond dissociation enthalpy (kJ/mol)
N-H	CC#C[NH] + [H]	356.2
C-H	[CH2]C#CN + [H]	372.5
C-C	[CH3] + [C]#CN	456.9
C-N	[C]#CC + [NH2]	497.2

**C#CC(N)C(=O)OCC(C)(C)C**

bond	radicals formed	bond dissociation enthalpy (kJ/mol)
C-N	C#C[CH]C(=O)OCC(C)(C)C + [NH2]	296.9
C-H	C#C[C](N)C(=O)OCC(C)(C)C + [H]	299.6
C-C	C#C[CH]N + CC(C)(C)CO[C]=O	304.1
C-C	C#CC(N)C(=O)OC[C](C)C + [CH3]	367.8
C-C	C#CC(N)C(=O)O[CH2] + C[C](C)C	370.7
C-H	C#CC(N)C(=O)O[CH]C(C)(C)C + [H]	415.9
C-O	C#CC(N)[C]=O + CC(C)(C)C[O]	417.8
C-C	[C]#C + CC(C)(C)COC(=O)[CH]N	428.2
C-H	C#CC(N)C(=O)OCC([CH2])(C)C + [H]	429.2
N-H	C#CC([NH])C(=O)OCC(C)(C)C + [H]	429.8
C-H	[C]#CC(N)C(=O)OCC(C)(C)C + [H]	556.1

**CCCSCC(N)=O**

bond	radicals formed	bond dissociation enthalpy (kJ/mol)
C-S	CCC[S] + [CH2]C(N)=O	298.5
C-S	[CH2]CC + NC(=O)C[S]	312.6
C-C	[CH2]SCCC + N[C]=O	337.4
C-C	[CH2]C + [CH2]SCC(N)=O	345.8
C-C	[CH3] + [CH2]CSCC(N)=O	371.1
C-H	CCCS[CH]C(N)=O + [H]	371.3
C-H	CC[CH]SCC(N)=O + [H]	393.4
C-H	C[CH]CSCC(N)=O + [H]	406.9
C-N	CCCSC[C]=O + [NH2]	420.4
C-H	[CH2]CCSCC(N)=O + [H]	425.5
N-H	CCCSCC([NH])=O + [H]	474.0